Reaction enthalpies from bond strengths (calculated, gas phase, 298.15 K, bond dissociation enthalpies in kJ/mol, ±2 kJ/mol):

O=[N+]([O-])c1cccc(OCCl)c1 + C -> Cc1cc(OCCl)cc([N+](=O)[O-])c1 + [H][H]: ΔH 40.2 kJ/mol
  broken: C-H in O=[N+]([O-])c1cccc(OCCl)c1 475.8, C-H in C 438.0
  formed: C-C in Cc1cc(OCCl)cc([N+](=O)[O-])c1 438.2, H-H in [H][H] 435.4

OCCOc1cccc(Cl)c1 + N -> NO + CCOc1cccc(Cl)c1: ΔH 153.2 kJ/mol
  broken: O-C in OCCOc1cccc(Cl)c1 401.1, N-H in N 448.6
  formed: O-N in NO 265.9, C-H in CCOc1cccc(Cl)c1 430.6